# Proton affinities (computed, isolated molecules, 298.15 K, from a machine-learned potential, ±0.5 kcal/mol)

## CS(=O)(=O)C=CBr

ion formed: atom; proton affinity (kcal/mol)
CS(=O)(=[OH+])C=CBr: O; 191.3

## CC(=O)Nc1coc(C2CC2)n1

CC(=O)Nc1coc(C2CC2)[nH+]1: N; 222.7
CC(=[OH+])Nc1coc(C2CC2)n1: O; 219.7

## CC(C)CC=NCN(C)C

CC(C)CC=NC[NH+](C)C: N; 232.6
CC(C)CC=[NH+]CN(C)C: N; 229.8

## O=S(=O)(c1ccncn1)C1CCC2CCCCCC21

O=S(=O)(c1ccnc[nH+]1)C1CCC2CCCCCC21: N; 211.9
O=S(=O)(c1cc[nH+]cn1)C1CCC2CCCCCC21: N; 209.2
O=S(=[OH+])(c1ccncn1)C1CCC2CCCCCC21: O; 201.5

## CC(=O)CCOCOCS

CC(=O)CCOC[OH+]CS: O; 210.0
CC(=[OH+])CCOCOCS: O; 209.9
CC(=O)CCOCOC[SH2+]: S; 206.2

## CC(C)(C)c1cncc(F)c1

CC(C)(C)c1c[nH+]cc(F)c1: N; 222.3